Conformers (computed, isolated molecules, atoms numbered as in the SMILES, hydrogens last, from a machine-learned potential, ±0.1 kcal/mol):

CSc1cccc(CCN)c1:

{"conformer": "1", "shape": "C1-S2-C3-C4 -179°; C6-C7-C8-C9 -83°; C7-C8-C9-N10 -63°; C8-C9-N10-H22 66°", "relative_energy_kcal_per_mol": 0.00}
{"conformer": "2", "shape": "C1-S2-C3-C4 2°; C6-C7-C8-C9 95°; C7-C8-C9-N10 -63°; C8-C9-N10-H22 65°", "relative_energy_kcal_per_mol": 0.23}
{"conformer": "3", "shape": "C1-S2-C3-C4 1°; C6-C7-C8-C9 -79°; C7-C8-C9-N10 -62°; C8-C9-N10-H22 57°", "relative_energy_kcal_per_mol": 0.39}
{"conformer": "4", "shape": "C1-S2-C3-C4 1°; C6-C7-C8-C9 -99°; C7-C8-C9-N10 62°; C8-C9-N10-H22 -58°", "relative_energy_kcal_per_mol": 0.55}
{"conformer": "5", "shape": "C1-S2-C3-C4 136°; C6-C7-C8-C9 -82°; C7-C8-C9-N10 -62°; C8-C9-N10-H22 65°", "relative_energy_kcal_per_mol": 0.97}

NCC=C=COc1ccccc1:

{"conformer": "1", "shape": "H13-N1-C2-C3 -64°; N1-C2-C3-C4 -111°; C4-C5-O6-C7 -11°; C5-O6-C7-C8 -76°", "relative_energy_kcal_per_mol": 0.00}
{"conformer": "2", "shape": "H13-N1-C2-C3 57°; N1-C2-C3-C4 0°; C4-C5-O6-C7 -144°; C5-O6-C7-C8 24°", "relative_energy_kcal_per_mol": 0.24}
{"conformer": "3", "shape": "H13-N1-C2-C3 -61°; N1-C2-C3-C4 -115°; C4-C5-O6-C7 143°; C5-O6-C7-C8 -24°", "relative_energy_kcal_per_mol": 1.13}
{"conformer": "4", "shape": "H13-N1-C2-C3 -68°; N1-C2-C3-C4 126°; C4-C5-O6-C7 142°; C5-O6-C7-C8 158°", "relative_energy_kcal_per_mol": 1.24}
{"conformer": "5", "shape": "H13-N1-C2-C3 -69°; N1-C2-C3-C4 127°; C4-C5-O6-C7 -142°; C5-O6-C7-C8 23°", "relative_energy_kcal_per_mol": 1.31}

COC(CCl)(CNC(C)=O)OC:

{"conformer": "1", "shape": "C1-O2-C3-C4 -61°; O2-C3-C4-Cl5 -168°; O2-C3-C6-N7 -38°; C3-C6-N7-C8 -123°; C6-N7-C8-C9 179°", "relative_energy_kcal_per_mol": 0.00}
{"conformer": "2", "shape": "C1-O2-C3-C4 57°; O2-C3-C4-Cl5 169°; O2-C3-C6-N7 -57°; C3-C6-N7-C8 100°; C6-N7-C8-C9 -168°", "relative_energy_kcal_per_mol": 0.12}
{"conformer": "3", "shape": "C1-O2-C3-C4 -58°; O2-C3-C4-Cl5 -165°; O2-C3-C6-N7 74°; C3-C6-N7-C8 -114°; C6-N7-C8-C9 -178°", "relative_energy_kcal_per_mol": 0.77}
{"conformer": "4", "shape": "C1-O2-C3-C4 70°; O2-C3-C4-Cl5 -82°; O2-C3-C6-N7 57°; C3-C6-N7-C8 106°; C6-N7-C8-C9 -170°", "relative_energy_kcal_per_mol": 1.23}
{"conformer": "5", "shape": "C1-O2-C3-C4 -67°; O2-C3-C4-Cl5 -155°; O2-C3-C6-N7 -58°; C3-C6-N7-C8 -101°; C6-N7-C8-C9 168°", "relative_energy_kcal_per_mol": 1.74}

CC(=O)Nc1cncc(O)c1:

{"conformer": "1", "shape": "C1-C2-N4-C5 -178°; C2-N4-C5-C6 179°; C8-C9-O10-H18 -180°", "relative_energy_kcal_per_mol": 0.00}
{"conformer": "2", "shape": "C1-C2-N4-C5 177°; C2-N4-C5-C6 -178°; C8-C9-O10-H18 -1°", "relative_energy_kcal_per_mol": 0.44}
{"conformer": "3", "shape": "C1-C2-N4-C5 178°; C2-N4-C5-C6 2°; C8-C9-O10-H18 0°", "relative_energy_kcal_per_mol": 1.69}
{"conformer": "4", "shape": "C1-C2-N4-C5 178°; C2-N4-C5-C6 2°; C8-C9-O10-H18 -180°", "relative_energy_kcal_per_mol": 2.89}
{"conformer": "5", "shape": "C1-C2-N4-C5 0°; C2-N4-C5-C6 180°; C8-C9-O10-H18 1°", "relative_energy_kcal_per_mol": 4.26}